**Geometry, computed (gas phase, Å, at the energy minimum)**

**C[C@](COC1CCCCC1)(c1ccccc1)[C@@H]1CNCN1, C18H28N2O**

49
C[C@](COC1CCCCC1)(c1ccccc1)[C@@H]1CNCN1
C 3.638 -1.471 2.267
C 1.113 3.680 -0.344
H -3.752 -2.398 -4.464
C 2.319 -1.117 4.236
C 3.467 -1.618 3.640
H 2.173 -1.218 5.303
C -3.422 -1.811 -3.606
C -1.916 0.054 -2.848
H 4.530 -1.850 1.787
C 1.160 1.565 0.503
H -0.427 -1.350 -2.203
H 0.816 -1.064 -0.346
H -2.743 0.605 -2.390
C 1.347 -0.477 3.469
H -0.438 1.642 2.763
C -0.032 -0.635 0.200
H 0.542 4.577 -0.576
H -3.538 -3.464 -2.213
H -3.156 -1.400 -0.866
H -1.169 0.787 -3.158
H -1.203 0.059 2.563
H -1.459 1.336 1.365
H -1.974 -3.270 -2.980
H -0.205 2.159 -0.908
C 2.033 2.466 1.407
C -2.422 -0.747 -4.043
C 2.667 -0.834 1.506
C -0.732 0.887 2.033
H 1.814 1.133 -0.271
H -0.533 -1.450 0.734
H 3.077 2.159 1.360
H 1.718 2.411 2.449
H 0.468 -0.091 3.962
C 1.501 -0.324 2.091
C 0.463 0.390 1.227
H 1.270 4.341 1.537
C -2.813 -2.719 -2.543
C -2.317 -1.910 -1.347
H -1.576 -1.232 -4.538
O -0.908 -0.011 -0.717
H 2.829 -0.724 0.443
H -4.309 -1.323 -3.192
C -1.315 -0.850 -1.788
H 4.222 -2.113 4.234
H -1.869 -2.573 -0.606
H -2.873 -0.076 -4.776
H 1.820 3.487 -1.162
N 0.245 2.538 -0.085
N 1.866 3.841 0.892

Rotational constants (GHz): 0.447, 0.178, 0.142

**C[C@H](CO[C@H]1CCCO[C@H]1N(C)C)c1noc(F)c1N(N)C=O, C14H23FN4O4**

46
C[C@H](CO[C@H]1CCCO[C@H]1N(C)C)c1noc(F)c1N(N)C=O
H 3.425 -4.642 1.167
C -0.320 3.171 1.010
H -2.723 4.934 -0.729
H -1.447 -0.491 1.599
H 1.482 1.602 -2.659
H 1.100 -4.494 -1.776
H 0.445 0.299 -2.061
H 1.320 1.335 -0.918
C 0.791 1.327 -1.864
N 2.961 -3.777 0.906
C 0.451 -1.466 1.249
H -1.046 -0.725 -0.108
H -1.863 1.691 1.102
N -1.277 -3.154 1.617
O -1.440 -4.547 1.410
N 1.857 -4.120 0.094
H -1.087 4.569 -1.313
C -0.929 1.862 0.551
O -2.362 2.975 -0.972
C -1.365 1.970 -0.922
C 0.587 -4.018 0.669
C -0.630 -0.465 0.870
C -0.083 -2.860 1.170
H 0.245 -1.279 3.389
C 2.045 -4.332 -1.242
H -0.899 5.261 1.018
H -2.175 4.146 1.500
H 1.253 -1.385 0.510
H 1.433 -0.180 2.671
C 1.028 -1.189 2.637
H -1.264 1.422 -3.552
N -0.303 2.287 -1.862
H 1.820 -1.899 2.867
C -1.871 4.268 -0.615
H -1.654 3.121 -3.233
C -0.857 2.385 -3.207
O -0.028 0.811 0.849
O 3.135 -4.329 -1.769
C -0.324 -4.997 0.873
H -1.893 1.053 -1.227
H -0.068 2.690 -3.891
H 3.613 -3.295 0.294
C -1.342 4.286 0.807
H -0.037 3.083 2.058
H 0.582 3.369 0.429
F -0.289 -6.273 0.608

Rotational constants (GHz): 0.456, 0.115, 0.107

**C[C@H](CO[C@@H]1CCCO[C@H]1N(C)C)c1noc(F)c1N(N)C=O, C14H23FN4O4**

46
C[C@H](CO[C@@H]1CCCO[C@H]1N(C)C)c1noc(F)c1N(N)C=O
C 0.624 0.090 1.772
H -2.094 -2.859 -1.470
C -1.878 -0.539 -2.779
C 0.098 -1.147 -1.575
H 2.933 1.498 1.263
H -2.912 -0.224 -2.640
N -1.309 -0.877 -1.479
C -2.084 -1.951 -0.861
O -1.918 1.725 3.594
N -2.744 1.187 0.224
C -1.045 3.828 0.478
O 0.133 4.414 0.414
H 1.312 -0.657 2.182
H 2.088 -1.856 -3.131
H -1.320 0.287 -3.216
C 2.436 -2.806 -1.228
H -3.105 -1.600 -0.725
O 0.294 -2.384 -2.255
C 2.276 -1.530 -0.412
H 2.047 -3.663 -0.675
H 2.746 -0.693 -0.936
N 1.045 3.584 1.107
H 0.547 -0.335 -2.163
F -2.029 4.442 -0.127
C -2.463 1.365 2.572
H -3.147 1.925 -0.339
H 2.853 2.603 2.631
H 2.763 -1.614 0.561
H -2.059 0.669 -0.333
H 1.670 -3.579 -3.106
C 0.805 -1.179 -0.222
C -1.015 2.652 1.140
H 0.668 1.530 3.325
H 0.324 -1.930 0.412
O 0.687 0.107 0.358
H 3.488 -2.998 -1.442
H 3.008 0.865 2.916
C 2.554 1.620 2.276
N -2.088 1.768 1.325
C 1.038 1.461 2.299
H -1.864 -1.384 -3.475
H -1.685 -2.193 0.121
C 1.659 -2.663 -2.521
H -0.388 -0.174 2.093
H -3.307 0.666 2.524
C 0.359 2.549 1.522

Rotational constants (GHz): 0.378, 0.185, 0.161

**C[C@H](CO[C@@H]1CCCO[C@@H]1N(C)C)c1noc(F)c1N(N)C=O, C14H23FN4O4**

46
C[C@H](CO[C@@H]1CCCO[C@@H]1N(C)C)c1noc(F)c1N(N)C=O
C 1.704 -1.089 0.916
N -0.111 -0.570 -2.392
H 1.593 -1.699 1.819
H -3.448 0.563 -0.023
C 2.013 -2.018 -0.249
C -0.144 0.057 1.847
H 2.985 -2.468 -0.031
H 0.579 0.137 2.663
C 0.982 2.555 0.352
H -1.693 -0.681 3.141
O 0.513 -0.373 0.657
C -2.313 -0.911 1.080
N 3.452 -1.088 -1.933
C -0.550 3.802 1.691
N -0.643 0.721 -2.173
H -1.902 -1.304 0.149
C 2.216 -1.260 -1.528
C -2.788 0.511 0.839
H 0.193 4.592 1.785
H 0.412 2.695 -0.572
H -3.165 -1.536 1.350
C -0.938 -1.604 -2.689
H 1.160 -3.758 -1.231
O 3.375 -0.344 -3.131
H -1.358 1.620 2.569
C 1.283 -0.676 -2.443
H 2.533 -0.391 1.076
H -1.154 3.791 2.597
H -3.329 0.888 1.717
H -0.387 -2.512 -2.966
C 2.100 -0.142 -3.384
H 0.997 -3.751 0.524
H -1.526 0.735 -2.675
C -1.250 -0.942 2.176
H 1.555 1.639 0.265
N 0.135 2.525 1.541
C 0.968 -3.124 -0.367
H -0.822 -1.941 2.275
O -2.151 -1.529 -2.664
H -0.873 0.806 -1.184
H -1.200 4.033 0.840
C -0.775 1.433 1.657
O -1.698 1.386 0.561
F 1.829 0.536 -4.460
H 1.674 3.389 0.459
H -0.034 -2.708 -0.452

Rotational constants (GHz): 0.364, 0.203, 0.194

**C[C@H](CO[C@H]1CCSCO1)[C@H]1CCCCN1, C12H23NO2S**

39
C[C@H](CO[C@H]1CCSCO1)[C@H]1CCCCN1
C -1.488 -2.389 2.109
C 1.023 0.840 -1.337
H -3.507 -2.944 2.663
H 4.242 2.663 -0.090
H -2.796 -1.613 0.570
S -2.956 -1.042 4.018
H 1.773 -0.198 0.387
C 3.188 1.853 -1.793
H -1.533 0.543 -0.631
O -2.055 -0.065 1.684
H 0.544 1.809 -1.540
H -3.336 0.979 2.842
H 2.724 2.815 -2.032
H -1.304 -3.326 1.581
H 1.835 2.858 0.407
H 2.574 1.809 1.603
O -0.823 -1.228 0.178
C 1.339 0.781 0.158
H -0.929 -0.788 -3.688
H 0.427 0.864 0.749
C -1.151 -0.429 -0.956
C -1.856 -1.339 1.083
C -2.594 -2.581 3.138
C -0.387 0.055 -3.260
C -3.177 -0.047 2.525
C 0.072 -0.252 -1.837
H -4.061 -0.407 1.988
C 2.319 1.886 0.545
H 4.122 0.908 -0.109
H -0.564 -2.075 2.594
H -1.056 0.919 -3.261
N 2.236 0.809 -2.161
H 0.614 -1.205 -1.831
C 3.573 1.831 -0.319
H -1.945 -0.936 -1.518
H 0.465 0.288 -3.892
H -2.300 -3.306 3.894
H 2.680 -0.095 -2.030
H 4.067 1.755 -2.431

Rotational constants (GHz): 0.900, 0.211, 0.187

**C[C@H](CO[C@H]1CCSCO1)[C@@H]1CCCCN1, C12H23NO2S**

39
C[C@H](CO[C@H]1CCSCO1)[C@@H]1CCCCN1
C 2.221 1.912 0.137
H 3.057 1.665 0.792
H -1.609 -3.201 0.189
H 1.302 -1.466 1.963
C -1.035 -1.115 -1.192
O -2.019 -1.690 1.404
C 0.680 -2.120 2.572
H -0.421 0.818 -3.954
N -0.554 1.658 -0.550
C -0.066 -3.123 1.706
O -0.268 -1.682 -0.140
C -1.492 -0.606 2.141
H -1.885 0.748 -2.974
H -0.863 3.396 0.549
H -1.468 -1.925 -1.792
H -1.376 1.848 -1.110
C -1.001 0.186 -3.283
H 0.266 3.608 -0.798
C 0.446 0.978 -1.372
H 2.415 0.165 -1.127
C -0.163 -0.243 -2.079
H -1.855 -0.527 -0.776
H 0.643 -3.706 1.116
H 1.358 -0.062 0.261
C 1.658 0.649 -0.507
C 1.129 2.642 0.910
H 2.610 2.574 -0.643
H 1.321 -2.630 3.289
H 0.805 1.653 -2.171
S -0.479 -1.125 3.545
H 0.671 -0.852 -2.439
C -0.054 2.917 -0.002
H 0.796 2.026 1.749
C -1.032 -2.455 0.743
H -2.341 -0.065 2.549
H -1.350 -0.678 -3.849
H -0.636 -3.804 2.339
H 1.506 3.581 1.318
H -0.917 0.051 1.488

Rotational constants (GHz): 0.635, 0.367, 0.288